One bond to hydrogen stretched or pressed, calculated positions (Å) and forces (eV/Å, ±0.009). Atoms in the order of the SMILES, hydrogens last

molecule,bond,relaxed length (Å),length (Å),"force on H, away from its neighbour (eV/Å)",energy above the relaxed shape (eV)
COCC1C=CCC=C1,C7–H19,1.094,0.963,6.191,0.357
CSCC(=O)C[C@@H]1CO1,C6–H16,1.090,1.199,-2.658,0.161

**COCC1C=CCC=C1**

atom x y z Fx Fy Fz
C1 -3.024 -0.067 1.663 0.026 0.008 0.014
O2 -2.249 0.023 0.491 -0.024 -0.004 0.002
C3 -0.995 -0.599 0.650 0.030 0.012 0.009
C4 -0.184 -0.404 -0.626 -0.002 0.007 0.013
C5 1.065 -1.232 -0.569 -0.041 -0.064 0.004
C6 2.295 -0.734 -0.685 -0.033 -0.038 -0.074
C7 2.581 0.719 -0.897 -3.403 -1.941 -4.340
C8 1.336 1.549 -0.971 -0.059 -0.059 -0.068
C9 0.106 1.049 -0.860 -0.019 0.014 0.003
H10 -2.548 0.468 2.492 -0.007 -0.019 -0.017
H11 -3.988 0.385 1.452 0.000 0.002 0.002
H12 -3.171 -1.110 1.961 -0.007 0.011 -0.011
H13 -1.131 -1.671 0.849 0.002 -0.001 0.001
H14 -0.457 -0.163 1.502 -0.002 -0.001 -0.009
H15 -0.819 -0.774 -1.439 -0.010 -0.005 -0.018
H16 0.936 -2.299 -0.423 0.002 0.018 0.005
H17 3.145 -1.403 -0.635 0.003 -0.003 0.012
H18 3.168 0.850 -1.813 -0.074 -0.046 -0.098
H19 3.148 1.045 -0.190 3.629 2.088 4.561
H20 1.463 2.613 -1.128 0.000 0.023 0.002
H21 -0.752 1.705 -0.920 -0.010 -0.002 0.008

**CSCC(=O)C[C@@H]1CO1**

atom x y z Fx Fy Fz
C1 1.694 -1.808 -2.236 0.028 0.004 -0.013
S2 1.933 -0.203 -1.453 -0.001 0.006 0.010
C3 1.258 -0.573 0.185 0.016 0.036 0.007
C4 -0.227 -0.788 0.047 -0.096 -0.034 -0.049
O5 -0.706 -1.901 0.000 0.012 -0.042 0.005
C6 -1.089 0.455 -0.035 -2.006 -0.535 -1.134
C7 -1.399 0.938 1.356 -0.101 -0.028 -0.042
C8 -1.452 2.361 1.677 -0.027 0.020 0.015
O9 -0.316 1.574 2.046 0.030 -0.007 -0.018
H10 2.284 -2.568 -1.730 -0.003 -0.002 -0.001
H11 0.646 -2.095 -2.236 -0.020 -0.006 0.000
H12 2.042 -1.704 -3.261 -0.004 -0.004 0.006
H13 1.734 -1.461 0.596 -0.021 0.008 -0.001
H14 1.466 0.298 0.806 0.002 -0.013 -0.005
H15 -0.567 1.240 -0.582 -0.071 -0.015 -0.045
H16 -2.106 0.174 -0.604 2.249 0.629 1.269
H17 -1.965 0.252 1.976 0.002 -0.006 0.011
H18 -1.269 3.082 0.890 -0.004 -0.006 0.003
H19 -2.057 2.701 2.507 0.014 -0.005 -0.019